**Calculated enthalpies of isomers (isolated molecules, 298.15 K, from a machine-learned potential, ±1.3 kJ/mol)**

**C13H20O**

isomer	relative enthalpy (kJ/mol)
C=C[C@H](O/C=C/C1CCC1)C1CCC1	0.0
C=C[C@H](O/C=C\C1CCC1)C1CCC1	1.3

**C18H26N2O2**

isomer	relative enthalpy (kJ/mol)
Cc1cc(C(=O)N[C@]23CCC[C@H]2CCCO3)nc(C(C)C)c1	0.0
Cc1cc(C(=O)N[C@]23CCC[C@@H]2CCCO3)nc(C(C)C)c1	14.6

**C9H11FN2**

isomer	relative enthalpy (kJ/mol)
C/N=C(/CF)Cc1ccncc1	0.0
C/N=C(\CF)Cc1ccncc1	1.6

**C16H16ClF2N3O**

isomer	relative enthalpy (kJ/mol)
CCOc1cccc(/N=C/c2nc(NC)ccc2Cl)c1C(F)F	0.0
CCOc1cccc(/N=C\c2nc(NC)ccc2Cl)c1C(F)F	0.7

**C18H24O3**

isomer	relative enthalpy (kJ/mol)
C#C[C@H]1OC[C@H](OCC)[C@]2([C@@H](C)c3ccco3)CCC[C@H]12	0.0
C#C[C@H]1OC[C@H](OCC)[C@@]2([C@@H](C)c3ccco3)CCC[C@@H]12	0.5
C#C[C@H]1OC[C@H](OCC)[C@]2([C@H](C)c3ccco3)CCC[C@@H]12	32.4
C#C[C@H]1OC[C@H](OCC)[C@@]2([C@@H](C)c3ccco3)CCC[C@H]12	35.0

**C10H23BF2N4O3Si**

isomer	relative enthalpy (kJ/mol)
C[Si](C)(C)N(O)[C@]12NCN[C@H]1N(C(F)F)CC[C@H]2B(O)O	0.0
C[Si](C)(C)N(O)[C@]12NCN[C@H]1N(C(F)F)CC[C@@H]2B(O)O	3.0
C[Si](C)(C)N(O)[C@]12NCN[C@@H]1N(C(F)F)CC[C@H]2B(O)O	22.9
C[Si](C)(C)N(O)[C@]12NCN[C@@H]1N(C(F)F)CC[C@@H]2B(O)O	38.6